Bonds broken and formed (computed, isolated molecules, 298.15 K, bond dissociation enthalpies in kcal/mol, ±0.5 kcal/mol)

C=CCNC(=O)OCC(C)C + Br -> C=CCNC(=O)OCBr + CCC; broken C-C in C=CCNC(=O)OCC(C)C 88.2, Br-H in Br 87.2; formed C-Br in C=CCNC(=O)OCBr 66.7, C-H in CCC 98.4; ΔH 175.4 - 165.1 = 10.3 kcal/mol

N#Cc1cc(F)cc(C2CC2)n1 + [H][H] -> Fc1ccnc(C2CC2)c1 + C#N; broken C-C in N#Cc1cc(F)cc(C2CC2)n1 125.6, H-H in [H][H] 104.1; formed C-H in Fc1ccnc(C2CC2)c1 105.7, C-H in C#N 126.3; ΔH 229.7 - 232.0 = -2.3 kcal/mol

CC(C)c1c(C#N)cccc1N(C)C + CCl -> CC(C)C + CN(C)c1cccc(C#N)c1Cl; broken C-C in CC(C)c1c(C#N)cccc1N(C)C 96.8, C-Cl in CCl 83.6; formed C-C in CC(C)C 88.2, C-Cl in CN(C)c1cccc(C#N)c1Cl 92.7; ΔH 180.4 - 180.9 = -0.5 kcal/mol